**Conformers of C[C@@H]1C[C@@H](Cc2ccccc2)CCC1=O (computed, isolated molecules, atoms numbered as in the SMILES, hydrogens last, ±0.004 eV)**

{"conformer": "1", "shape": "C3-C4-C5-C6 -60°; C4-C5-C6-C7 -73°", "relative_energy_ev": 0.000}
{"conformer": "2", "shape": "C3-C4-C5-C6 -176°; C4-C5-C6-C7 -109°", "relative_energy_ev": 0.005}
{"conformer": "3", "shape": "C3-C4-C5-C6 -174°; C4-C5-C6-C7 74°", "relative_energy_ev": 0.023}
{"conformer": "4", "shape": "C3-C4-C5-C6 62°; C4-C5-C6-C7 89°", "relative_energy_ev": 0.060}